Binding of pairs of molecules (computed, gas phase, best geometry found, against the relaxed molecules far apart, ±0.1 kcal/mol)

pair	energy gained on contact (kcal/mol)	closest contact
ClC(Cl)Cl with S=C=S	2.8	H···S 2.94 Å
NCC(=S)Br with FC(F)F	3.4	H···F 2.64 Å
CF with Oc1ccccc1	5.3	F···H 1.97 Å